Computed geometry (isolated molecules, Å, at the energy minimum)

15
C4H8OSSi
H 3.0553 -2.9224 -0.7470
C 0.2671 -0.3824 0.5016
O -0.6510 2.8794 -0.9466
H -3.2435 2.7121 0.3321
C -0.3048 0.6840 0.4305
Si 2.3684 -1.6173 -0.7784
C -2.6633 1.7932 0.3596
S -0.9341 2.2908 0.3738
H 0.3133 -2.4697 0.2970
H -2.8791 1.2267 1.2626
H -2.8420 1.1995 -0.5330
H 3.3199 -0.5421 -0.4539
C 0.9888 -1.6406 0.5129
H 1.4246 -1.8184 1.4974
H 1.7803 -1.3928 -2.1088
SMILES: C[S@](=O)C#CC[SiH3]

29
C12H13NO2S
C -2.1371 1.6660 -2.6745
H 0.0056 0.2342 -1.4005
S -2.8556 1.1761 -1.0972
C -1.2787 -1.8031 -1.4002
C 1.9204 0.9625 0.2507
H -2.9659 1.7739 -3.3701
O -0.9365 -1.4300 -2.4911
N 4.8937 0.6624 4.0408
H -1.6292 2.6243 -2.5813
C -0.3543 0.1256 -0.3792
C 2.9193 0.4441 2.3748
C 4.0115 0.5645 3.2969
O -0.9845 -1.1520 -0.2504
H 3.8470 1.6773 0.8829
H 1.7699 -0.8238 3.6700
H -1.7377 1.0699 0.9637
C 0.7513 -0.4415 1.8179
H -2.1391 -3.6438 -2.0055
C 0.8027 0.1989 0.5802
H -0.1094 -1.0429 2.0719
H 1.9696 1.4532 -0.7126
H -0.9076 2.1864 -0.1209
C -1.3850 1.2070 -0.0592
C 2.9775 1.0907 1.1399
C 1.8039 -0.3246 2.7128
H -1.4607 0.9018 -3.0494
C -2.0794 -3.0340 -1.1114
H -3.0793 -2.7300 -0.8058
H -1.6325 -3.5927 -0.2933
SMILES: CSC[C@H](OC(C)=O)c1ccc(C#N)cc1

17
C5H9FN2
C 0.2795 -0.8094 -0.7552
H -0.0797 2.6364 -0.7349
H 1.3723 -0.8577 -0.7530
C 0.2987 1.6787 -1.0864
C 0.3217 0.7563 1.2168
C -0.2445 -1.9893 0.0222
H -0.0388 1.5257 -2.1109
N -1.1847 0.3967 3.0978
F -1.6368 -1.9827 -0.0037
H -0.0477 -0.8941 -1.7937
H 1.3887 1.7284 -1.0969
H 0.0847 -2.9321 -0.4116
H -1.2645 0.5407 -0.1588
H 1.3316 1.0448 1.4598
N -0.4663 0.5645 2.2273
H 0.0594 -1.9472 1.0680
C -0.1734 0.5405 -0.1870
SMILES: C[C@H](C=[N+]=[N-])CCF

24
C10H10ClN3
N 1.8528 2.6801 -1.0245
N 2.8208 0.7551 -2.0641
H 0.1984 2.4343 0.1346
H 2.6290 -1.8150 -2.4218
H -0.7074 1.0449 1.3444
H 0.9027 -3.2700 -1.3789
C -1.9950 -0.5162 1.5089
C -3.0267 0.3682 2.1658
C 1.8720 -1.4189 -1.7622
C 0.8925 0.5174 -0.6293
H -2.4485 -1.2320 0.8306
H -3.5471 0.9435 1.4020
C 0.9151 -2.2073 -1.1820
C 1.8728 -0.0340 -1.4862
H -2.5442 1.0529 2.8624
C 0.9416 1.9182 -0.4625
Cl -1.2489 -1.5767 2.8211
C -0.0548 -1.6781 -0.3022
C 2.7641 2.0357 -1.7978
H 3.5197 2.6648 -2.2487
N -1.0350 0.2505 0.8187
C -0.0785 -0.3321 -0.0152
H -3.7420 -0.2325 2.7192
H -0.7534 -2.3527 0.1677
SMILES: C[C@H](Cl)Nc1cccc2ncncc12